Enthalpies of homolysis, calculated (isolated molecules, 298.15 K, ±0.4 kcal/mol)

C=CC(F)SC#N:

{"bond": "C-H", "radicals_formed": "[CH]=CC(F)SC#N + [H] (hydrogen atom)", "enthalpy_of_homolysis_kcal_per_mol": 112.2}
{"bond": "C-H", "radicals_formed": "C=[C]C(F)SC#N + [H] (hydrogen atom)", "enthalpy_of_homolysis_kcal_per_mol": 111.3}
{"bond": "C-C", "radicals_formed": "[CH]=C (vinyl radical) + N#CS[CH]F", "enthalpy_of_homolysis_kcal_per_mol": 101.3}
{"bond": "C-S", "radicals_formed": "C=CC(F)[S] + [C]#N", "enthalpy_of_homolysis_kcal_per_mol": 99.5}
{"bond": "C-F", "radicals_formed": "C=C[CH]SC#N + [F] (fluorine atom)", "enthalpy_of_homolysis_kcal_per_mol": 95.1}
{"bond": "C-H", "radicals_formed": "C=C[C](F)SC#N + [H] (hydrogen atom)", "enthalpy_of_homolysis_kcal_per_mol": 85.7}
{"bond": "C-S", "radicals_formed": "C=C[CH]F + N#C[S]", "enthalpy_of_homolysis_kcal_per_mol": 54.1}

CC(=O)C1CCCC1C:

{"bond": "C-H", "radicals_formed": "[CH2]C1CCCC1C(C)=O + [H] (hydrogen atom)", "enthalpy_of_homolysis_kcal_per_mol": 101.1}
{"bond": "C-H", "radicals_formed": "CC(=O)C1CC[CH]C1C + [H] (hydrogen atom)", "enthalpy_of_homolysis_kcal_per_mol": 96.9}
{"bond": "C-H", "radicals_formed": "CC(=O)C1C[CH]CC1C + [H] (hydrogen atom)", "enthalpy_of_homolysis_kcal_per_mol": 96.5}
{"bond": "C-H", "radicals_formed": "CC(=O)C1[CH]CCC1C + [H] (hydrogen atom)", "enthalpy_of_homolysis_kcal_per_mol": 96.5}
{"bond": "C-H", "radicals_formed": "[CH2]C(=O)C1CCCC1C + [H] (hydrogen atom)", "enthalpy_of_homolysis_kcal_per_mol": 96.1}
{"bond": "C-H", "radicals_formed": "C[C]1CCCC1C(C)=O + [H] (hydrogen atom)", "enthalpy_of_homolysis_kcal_per_mol": 94.7}
{"bond": "C-H", "radicals_formed": "CC(=O)[C]1CCCC1C + [H] (hydrogen atom)", "enthalpy_of_homolysis_kcal_per_mol": 87.3}
{"bond": "C-C", "radicals_formed": "CC(=O)C1[CH]CCC1 + [CH3] (methyl radical)", "enthalpy_of_homolysis_kcal_per_mol": 86.9}
{"bond": "C-C", "radicals_formed": "[CH3] (methyl radical) + CC1CCCC1[C]=O", "enthalpy_of_homolysis_kcal_per_mol": 83.9}
{"bond": "C-C", "radicals_formed": "C[C]=O (acetyl radical) + CC1[CH]CCC1", "enthalpy_of_homolysis_kcal_per_mol": 80.6}

NC(=O)C=C=O:

{"bond": "N-H", "radicals_formed": "[NH]C(=O)C=C=O + [H] (hydrogen atom)", "enthalpy_of_homolysis_kcal_per_mol": 109.7}
{"bond": "C-H", "radicals_formed": "NC(=O)[C]=C=O + [H] (hydrogen atom)", "enthalpy_of_homolysis_kcal_per_mol": 106.3}
{"bond": "C-N", "radicals_formed": "[NH2] (amino radical) + O=[C]C=C=O", "enthalpy_of_homolysis_kcal_per_mol": 96.0}
{"bond": "C-C", "radicals_formed": "N[C]=O + [CH]=C=O", "enthalpy_of_homolysis_kcal_per_mol": 93.5}

CC(O)CCC#N:

{"bond": "C-C", "radicals_formed": "[CH2]CC(C)O + [C]#N", "enthalpy_of_homolysis_kcal_per_mol": 121.6}
{"bond": "O-H", "radicals_formed": "CC([O])CCC#N + [H] (hydrogen atom)", "enthalpy_of_homolysis_kcal_per_mol": 106.6}
{"bond": "C-H", "radicals_formed": "[CH2]C(O)CCC#N + [H] (hydrogen atom)", "enthalpy_of_homolysis_kcal_per_mol": 102.3}
{"bond": "C-H", "radicals_formed": "CC(O)[CH]CC#N + [H] (hydrogen atom)", "enthalpy_of_homolysis_kcal_per_mol": 101.9}
{"bond": "C-O", "radicals_formed": "C[CH]CCC#N + [OH] (hydroxyl radical)", "enthalpy_of_homolysis_kcal_per_mol": 96.7}
{"bond": "C-H", "radicals_formed": "C[C](O)CCC#N + [H] (hydrogen atom)", "enthalpy_of_homolysis_kcal_per_mol": 94.9}
{"bond": "C-H", "radicals_formed": "CC(O)C[CH]C#N + [H] (hydrogen atom)", "enthalpy_of_homolysis_kcal_per_mol": 93.6}
{"bond": "C-C", "radicals_formed": "C[CH]O + [CH2]CC#N", "enthalpy_of_homolysis_kcal_per_mol": 88.8}
{"bond": "C-C", "radicals_formed": "[CH3] (methyl radical) + N#CCC[CH]O", "enthalpy_of_homolysis_kcal_per_mol": 87.7}
{"bond": "C-C", "radicals_formed": "[CH2]C(C)O + [CH2]C#N", "enthalpy_of_homolysis_kcal_per_mol": 85.1}

CC1CCN(N)CC1:

{"bond": "C-H", "radicals_formed": "[CH2]C1CCN(N)CC1 + [H] (hydrogen atom)", "enthalpy_of_homolysis_kcal_per_mol": 102.1}
{"bond": "C-H", "radicals_formed": "CC1[CH]CN(N)CC1 + [H] (hydrogen atom)", "enthalpy_of_homolysis_kcal_per_mol": 100.4}
{"bond": "C-H", "radicals_formed": "C[C]1CCN(N)CC1 + [H] (hydrogen atom)", "enthalpy_of_homolysis_kcal_per_mol": 97.5}
{"bond": "C-H", "radicals_formed": "CC1C[CH]N(N)CC1 + [H] (hydrogen atom)", "enthalpy_of_homolysis_kcal_per_mol": 92.8}
{"bond": "C-C", "radicals_formed": "[CH3] (methyl radical) + NN1CC[CH]CC1", "enthalpy_of_homolysis_kcal_per_mol": 89.6}
{"bond": "N-H", "radicals_formed": "CC1CCN([NH])CC1 + [H] (hydrogen atom)", "enthalpy_of_homolysis_kcal_per_mol": 81.2}
{"bond": "N-N", "radicals_formed": "CC1CC[N]CC1 + [NH2] (amino radical)", "enthalpy_of_homolysis_kcal_per_mol": 64.3}

NCCOCC(N)=O:

{"bond": "N-H", "radicals_formed": "[NH]C(=O)COCCN + [H] (hydrogen atom)", "enthalpy_of_homolysis_kcal_per_mol": 115.6}
{"bond": "N-H", "radicals_formed": "[NH]CCOCC(N)=O + [H] (hydrogen atom)", "enthalpy_of_homolysis_kcal_per_mol": 101.9}
{"bond": "C-N", "radicals_formed": "NCCOC[C]=O + [NH2] (amino radical)", "enthalpy_of_homolysis_kcal_per_mol": 101.5}
{"bond": "C-H", "radicals_formed": "NC[CH]OCC(N)=O + [H] (hydrogen atom)", "enthalpy_of_homolysis_kcal_per_mol": 95.6}
{"bond": "C-H", "radicals_formed": "N[CH]COCC(N)=O + [H] (hydrogen atom)", "enthalpy_of_homolysis_kcal_per_mol": 93.1}
{"bond": "C-H", "radicals_formed": "NCCO[CH]C(N)=O + [H] (hydrogen atom)", "enthalpy_of_homolysis_kcal_per_mol": 90.1}
{"bond": "C-N", "radicals_formed": "[NH2] (amino radical) + [CH2]COCC(N)=O", "enthalpy_of_homolysis_kcal_per_mol": 87.9}
{"bond": "C-O", "radicals_formed": "[CH2]CN + NC(=O)C[O]", "enthalpy_of_homolysis_kcal_per_mol": 87.6}
{"bond": "C-C", "radicals_formed": "[CH2]OCCN + N[C]=O", "enthalpy_of_homolysis_kcal_per_mol": 85.7}
{"bond": "C-O", "radicals_formed": "NCC[O] + [CH2]C(N)=O", "enthalpy_of_homolysis_kcal_per_mol": 84.0}
{"bond": "C-C", "radicals_formed": "[CH2]N + [CH2]OCC(N)=O", "enthalpy_of_homolysis_kcal_per_mol": 81.9}